# Calculated conformers (gas phase, atoms numbered as in the SMILES, hydrogens last, ±0.1 kcal/mol)

## N#C[C@@](O)(CO)CCC(=O)O

conformer: shape | energy above the lowest (kcal/mol)
- 1: C2-C3-O4-H12 156°; C2-C3-C5-O6 -173°; C3-C5-O6-H15 -84°; C2-C3-C7-C8 -60°; C3-C7-C8-C9 -87°; hydrogen bond O4-H···O6 2.20 Å; hydrogen bond O6-H···O10 1.95 Å | 0.00
- 2: C2-C3-O4-H12 -55°; C2-C3-C5-O6 -176°; C3-C5-O6-H15 58°; C2-C3-C7-C8 86°; C3-C7-C8-C9 -50°; hydrogen bond O4-H···O10 1.93 Å | 1.68
- 3: C2-C3-O4-H12 80°; C2-C3-C5-O6 -63°; C3-C5-O6-H15 74°; C2-C3-C7-C8 -170°; C3-C7-C8-C9 -58°; hydrogen bond O4-H···O6 2.24 Å | 3.78
- 4: C2-C3-O4-H12 -61°; C2-C3-C5-O6 -170°; C3-C5-O6-H15 60°; C2-C3-C7-C8 -178°; C3-C7-C8-C9 83° | 3.88
- 5: C2-C3-O4-H12 158°; C2-C3-C5-O6 -172°; C3-C5-O6-H15 165°; C2-C3-C7-C8 62°; C3-C7-C8-C9 179°; hydrogen bond O4-H···O6 2.15 Å | 3.98

## C[Si](C)(C)CC(=O)CCC#N

- 1: C1-Si2-C5-C6 61°; Si2-C5-C6-O7 83°; C5-C6-C8-C9 160°; C6-C8-C9-C10 -69° | 0.00
- 2: C1-Si2-C5-C6 -66°; Si2-C5-C6-O7 79°; C5-C6-C8-C9 172°; C6-C8-C9-C10 179° | 0.35
- 3: C1-Si2-C5-C6 173°; Si2-C5-C6-O7 76°; C5-C6-C8-C9 -177°; C6-C8-C9-C10 73° | 1.55

## CS(=O)(=O)[C@@H](B(O)O)c1ccccc1

- 1: C1-S2-C5-B6 -170°; S2-C5-B6-O7 34°; C5-B6-O7-H19 -7°; C5-B6-O8-H20 -177°; S2-C5-C9-C10 115°; hydrogen bond O7-H···O4 1.96 Å | 0.00
- 2: C1-S2-C5-B6 173°; S2-C5-B6-O7 144°; C5-B6-O7-H19 178°; C5-B6-O8-H20 7°; S2-C5-C9-C10 111°; hydrogen bond O8-H···O3 1.95 Å | 0.34
- 3: C1-S2-C5-B6 -72°; S2-C5-B6-O7 155°; C5-B6-O7-H19 175°; C5-B6-O8-H20 2°; S2-C5-C9-C10 82°; hydrogen bond O8-H···O3 1.85 Å | 1.14